Bond dissociation enthalpies (calculated, gas phase, 298.15 K, some bonds left out, ±0.5 kcal/mol)

CC(=O)C1CCC(=O)C(C(C)(C)C)C1

bond,radicals formed,bond dissociation enthalpy (kcal/mol)
C-H,[CH2]C(C)(C)C1CC(C(C)=O)CCC1=O + [H],102.1
C-H,CC(=O)C1[CH]CC(=O)C(C(C)(C)C)C1 + [H],98.7
C-H,CC(=O)C1[CH]C(C(C)(C)C)C(=O)CC1 + [H],97.4
C-H,[CH2]C(=O)C1CCC(=O)C(C(C)(C)C)C1 + [H],96.6
C-H,CC(=O)C1C[CH]C(=O)C(C(C)(C)C)C1 + [H],92.1
C-H,CC(=O)[C]1CCC(=O)C(C(C)(C)C)C1 + [H],89.6
C-H,CC(=O)C1CCC(=O)[C](C(C)(C)C)C1 + [H],89.0
C-C,C[C](C)C1CC(C(C)=O)CCC1=O + [CH3],85.0
C-C,[CH3] + CC(C)(C)C1CC([C]=O)CCC1=O,84.5
C-C,C[C]=O + CC(C)(C)C1C[CH]CCC1=O,82.5
C-C,CC(=O)C1C[CH]C(=O)CC1 + C[C](C)C,77.1

O=C(O)C1=CC2CCC1C2

bond,radicals formed,bond dissociation enthalpy (kcal/mol)
C-H,O=C(O)C1=[C]C2CCC1C2 + [H],115.0
C-H,O=C(O)C1=CC2CC[C]1C2 + [H],110.0
C-C,O=[C]O + [C]1=CC2CCC1C2,109.9
O-H,[O]C(=O)C1=CC2CCC1C2 + [H],109.5
C-O,O=[C]C1=CC2CCC1C2 + [OH],108.6
C-H,O=C(O)C1=C[C]2CCC1C2 + [H],108.6
C-H,O=C(O)C1=CC2[CH]C1CC2 + [H],105.8
C-H,O=C(O)C1=CC2C[CH]C1C2 + [H],99.6
C-H,O=C(O)C1=CC2[CH]CC1C2 + [H],99.1

CC(=O)OOCS

bond,radicals formed,bond dissociation enthalpy (kcal/mol)
C-H,[CH2]C(=O)OOCS + [H],99.1
S-H,CC(=O)OOC[S] + [H],88.2
C-O,C[C]=O + [O]OCS,78.8
C-O,CC(=O)O[O] + [CH2]S,69.7
O-O,CC([O])=O + [O]CS,35.5

NCc1cccc(C(=O)O)c1S

bond,radicals formed,bond dissociation enthalpy (kcal/mol)
C-H,NCc1c[c]cc(C(=O)O)c1S + [H],113.6
C-H,NCc1cc[c]c(C(=O)O)c1S + [H],112.9
C-H,NCc1[c]ccc(C(=O)O)c1S + [H],112.4
O-H,NCc1cccc(C([O])=O)c1S + [H],109.2
C-O,NCc1cccc([C]=O)c1S + [OH],107.7
C-C,NCc1ccc[c]c1S + O=[C]O,104.7
N-H,[NH]Cc1cccc(C(=O)O)c1S + [H],99.5
C-C,[CH2]N + O=C(O)c1ccc[c]c1S,96.3
C-S,NCc1[c]c(C(=O)O)ccc1 + [SH],87.9
S-H,NCc1cccc(C(=O)O)c1[S] + [H],84.1
C-H,N[CH]c1cccc(C(=O)O)c1S + [H],80.7
C-N,[NH2] + [CH2]c1cccc(C(=O)O)c1S,73.9

ON1CCN=N1

bond,radicals formed,bond dissociation enthalpy (kcal/mol)
C-H,ON1[CH]CN=N1 + [H],95.5
C-H,ON1C[CH]N=N1 + [H],85.2
O-H,[O]N1CCN=N1 + [H],74.8
N-O,[OH] + C1CN=N[N]1,56.7

N#CC(CN)Oc1ccccc1

bond,radicals formed,bond dissociation enthalpy (kcal/mol)
C-C,[C]#N + NC[CH]Oc1ccccc1,114.1
C-H,N#CC(CN)Oc1cc[c]cc1 + [H],113.8
C-H,N#CC(CN)Oc1[c]cccc1 + [H],113.4
C-H,N#CC(CN)Oc1c[c]ccc1 + [H],112.9
N-H,N#CC(C[NH])Oc1ccccc1 + [H],102.4
C-O,N#CC([O])CN + [c]1ccccc1,102.1
C-H,N#CC([CH]N)Oc1ccccc1 + [H],93.1
C-N,[CH2]C(C#N)Oc1ccccc1 + [NH2],89.7
C-H,N#C[C](CN)Oc1ccccc1 + [H],89.0
C-C,N#C[CH]Oc1ccccc1 + [CH2]N,74.5
C-O,N#C[CH]CN + [O]c1ccccc1,57.2